Bond lengths and angles (computed, gas phase, atoms numbered as in the SMILES, hydrogens last)

**O[C@H]1CCC=C1C(F)(F)F**

bond	length (Å)
O1-C2	1.425
C2-C3	1.529
C3-C4	1.539
C4-C5	1.502
C5=C6	1.332
C6-C7	1.484
C7-F8	1.333
C7-F9	1.350
C7-F10	1.341
C6-C2	1.511
O1-H11	0.960
C2-H12	1.092
C3-H13	1.089
C3-H14	1.087
C4-H15	1.092
C4-H16	1.089
C5-H17	1.080

angle	value (degrees)
O1-C2-C3	108.1
O1-C2-C6	111.4
C3-C2-C6	102.1
C2-C3-C4	105.8
C3-C4-C5	103.0
C4-C5-C6	111.3
C5-C6-C7	125.9
C5-C6-C2	112.1
C7-C6-C2	121.9
C6-C7-F8	113.1
C6-C7-F9	111.0
C6-C7-F10	111.6
F8-C7-F9	107.3
F8-C7-F10	107.4

**CS(=O)(=O)CC(=O)Nc1c[nH]nn1**

bond	length (Å)
C1-S2	1.763
S2=O3	1.439
S2=O4	1.429
S2-C5	1.779
C5-C6	1.520
C6=O7	1.218
C6-N8	1.354
N8-C9	1.389
C9:C10	1.373
C10:N11	1.354
N11:N12	1.333
N12:N13	1.304
N13:C9	1.356
C1-H14	1.087
C1-H15	1.086
C1-H16	1.088
C5-H17	1.086
C5-H18	1.091
N8-H19	1.012
C10-H20	1.071
N11-H21	1.004

angle	value (degrees)
C1-S2-O3	108.3
C1-S2-O4	108.8
C1-S2-C5	103.8
O3-S2-O4	119.9
O3-S2-C5	107.3
O4-S2-C5	107.6
S2-C5-C6	116.0
C5-C6-O7	120.5
C5-C6-N8	115.8
O7-C6-N8	123.7
C6-N8-C9	123.0
N8-C9-C10	131.1
N8-C9-N13	119.2
C10-C9-N13	109.7

**C[C@H]1CCCS[C@@H]1CCl**

bond	length (Å)
C1-C2	1.525
C2-C3	1.529
C3-C4	1.523
C4-C5	1.519
C5-S6	1.805
S6-C7	1.816
C7-C8	1.519
C8-Cl9	1.787
C7-C2	1.531
C1-H10	1.090
C1-H11	1.089
C1-H12	1.093
C2-H13	1.093
C3-H14	1.096
C3-H15	1.092
C4-H16	1.092
C4-H17	1.093
C5-H18	1.092
C5-H19	1.089
C7-H20	1.098
C8-H21	1.086
C8-H22	1.086

angle	value (degrees)
C1-C2-C3	109.8
C1-C2-C7	111.2
C3-C2-C7	110.7
C2-C3-C4	114.3
C3-C4-C5	112.0
C4-C5-S6	111.9
C5-S6-C7	97.9
S6-C7-C8	108.1
S6-C7-C2	112.4
C8-C7-C2	114.7
C7-C8-Cl9	113.0